Computed proton affinity by substituent (isolated molecules, 298.15 K, ±0.5 kcal/mol)

substituent: molecule | product | proton affinity (kcal/mol)
carboxy: N#Cc1ccc(C(=O)O)nn1 | N#Cc1ccc(C(=O)O)[nH+]n1 | 202.9
bromo: N#Cc1ccc(Br)nn1 | N#Cc1ccc(Br)[nH+]n1 | 202.9
methoxy: COc1ccc(C#N)nn1 | COc1ccc(C#N)n[nH+]1 | 208.5
methoxycarbonyl: COC(=O)c1ccc(C#N)nn1 | COC(=O)c1ccc(C#N)n[nH+]1 | 209.6
acetoxy: CC(=O)Oc1ccc(C#N)nn1 | CC(=O)Oc1ccc(C#N)n[nH+]1 | 211.6